Tautomeric equilibria (computed, gas phase, 298.15 K, ±2 kJ/mol)

{"tautomer_a": "C#CCOC(=O)C(O)S(C)(=O)=O", "tautomer_b": "C#CCOC(O)=C(O)S(C)(=O)=O", "delta_h_a_to_b_kj_per_mol": 80.8, "delta_g_a_to_b_kj_per_mol": 82.0, "b_at_equilibrium": "<1"}
{"tautomer_a": "C#CCOC(=O)C(O)S(C)(=O)=O", "tautomer_b": "C#CCOC(O)C(=O)S(C)(=O)=O", "delta_h_a_to_b_kj_per_mol": 83.8, "delta_g_a_to_b_kj_per_mol": 83.0, "b_at_equilibrium": "<1"}
{"tautomer_a": "NNc1ccnc(C(=O)O)c1", "tautomer_b": "NN=c1cc[nH]c(C(=O)O)c1", "delta_h_a_to_b_kj_per_mol": 41.2, "delta_g_a_to_b_kj_per_mol": 39.9, "b_at_equilibrium": "<1"}
{"tautomer_a": "NNc1ccnc(C(=O)O)c1", "tautomer_b": "N=NC1=CC(=C(O)O)NC=C1", "delta_h_a_to_b_kj_per_mol": 213.0, "delta_g_a_to_b_kj_per_mol": 208.9, "b_at_equilibrium": "<1"}
{"tautomer_a": "NNc1ccnc(C(=O)O)c1", "tautomer_b": "N=NC1=CC(C(=O)O)NC=C1", "delta_h_a_to_b_kj_per_mol": 150.7, "delta_g_a_to_b_kj_per_mol": 146.7, "b_at_equilibrium": "<1"}
{"tautomer_a": "CC(C)CN=CCC(N)=O", "tautomer_b": "CC(C)CN=CCC(=N)O", "delta_h_a_to_b_kj_per_mol": 47.9, "delta_g_a_to_b_kj_per_mol": 49.9, "b_at_equilibrium": "<1"}
{"tautomer_a": "CC(C)CN=CCC(N)=O", "tautomer_b": "CC(C)CN=CC=C(N)O", "delta_h_a_to_b_kj_per_mol": 27.6, "delta_g_a_to_b_kj_per_mol": 31.6, "b_at_equilibrium": "<1"}
{"tautomer_a": "CC(C)CN=CCC(N)=O", "tautomer_b": "CC(C)CNC=CC(=N)O", "delta_h_a_to_b_kj_per_mol": 52.6, "delta_g_a_to_b_kj_per_mol": 54.7, "b_at_equilibrium": "<1"}
{"tautomer_a": "CC(C)CN=CCC(N)=O", "tautomer_b": "CC(C)CNC=CC(N)=O", "delta_h_a_to_b_kj_per_mol": 0.3, "delta_g_a_to_b_kj_per_mol": -0.7, "b_at_equilibrium": 57}
{"tautomer_a": "CC(=O)NN1CCC(C(C)C)C1", "tautomer_b": "CC(O)=NN1CCC(C(C)C)C1", "delta_h_a_to_b_kj_per_mol": 16.8, "delta_g_a_to_b_kj_per_mol": 18.4, "b_at_equilibrium": "<1"}
{"tautomer_a": "CC(=O)NN1CCC(C(C)C)C1", "tautomer_b": "C=C(O)NN1CCC(C(C)C)C1", "delta_h_a_to_b_kj_per_mol": 90.0, "delta_g_a_to_b_kj_per_mol": 92.3, "b_at_equilibrium": "<1"}